**Conformers (computed, gas phase, atoms numbered as in the SMILES, hydrogens last, from a machine-learned potential, ±0.004 eV)**

O=C[C@@]1(Cl)CC[C@@]2(Br)CCCC[C@@H]2[C@H]1[N+](=O)[O-]

{"conformer": "1", "shape": "O1-C2-C3-Cl4 -159°; C13-C14-N15-O16 -106°; C2 on C3 axial; Cl4 on C3 equatorial; Br8 on C7 axial; C9 on C7 equatorial; C12 on C13 equatorial; N15 on C14 equatorial; C6 on C7 equatorial; Br8 on C7 axial; C14 on C13 equatorial", "relative_energy_ev": 0.000}
{"conformer": "2", "shape": "O1-C2-C3-Cl4 -22°; C13-C14-N15-O16 -107°; C2 on C3 axial; Cl4 on C3 equatorial; Br8 on C7 axial; C9 on C7 equatorial; C12 on C13 equatorial; N15 on C14 equatorial; C6 on C7 equatorial; Br8 on C7 axial; C14 on C13 equatorial", "relative_energy_ev": 0.167}
{"conformer": "3", "shape": "O1-C2-C3-Cl4 -159°; C13-C14-N15-O16 71°", "relative_energy_ev": 0.282}

O=C[C@@]1(Cl)CC[C@@]2(Br)CCCC[C@H]2[C@@H]1[N+](=O)[O-]

{"conformer": "1", "shape": "O1-C2-C3-Cl4 -110°; C13-C14-N15-O16 68°; C2 on C3 axial; Cl4 on C3 equatorial; Br8 on C7 axial; C9 on C7 equatorial; C12 on C13 axial; N15 on C14 axial; C6 on C7 axial; Br8 on C7 equatorial; C14 on C13 equatorial", "relative_energy_ev": 0.000}
{"conformer": "2", "shape": "O1-C2-C3-Cl4 153°; C13-C14-N15-O16 152°", "relative_energy_ev": 0.034}
{"conformer": "3", "shape": "O1-C2-C3-Cl4 -131°; C13-C14-N15-O16 -32°", "relative_energy_ev": 0.075}
{"conformer": "4", "shape": "O1-C2-C3-Cl4 -168°; C13-C14-N15-O16 170°", "relative_energy_ev": 0.099}
{"conformer": "5", "shape": "O1-C2-C3-Cl4 161°; C13-C14-N15-O16 157°", "relative_energy_ev": 0.130}

CCc1ccc(-c2ccc(C)cc2)o1

{"conformer": "1", "shape": "C1-C2-C3-C4 -116°; C5-C6-C7-C8 1°", "relative_energy_ev": 0.000}
{"conformer": "2", "shape": "C1-C2-C3-C4 0°; C5-C6-C7-C8 0°", "relative_energy_ev": 0.000}
{"conformer": "3", "shape": "C1-C2-C3-C4 -116°; C5-C6-C7-C8 -173°", "relative_energy_ev": 0.001}
{"conformer": "4", "shape": "C1-C2-C3-C4 2°; C5-C6-C7-C8 -172°", "relative_energy_ev": 0.001}
{"conformer": "5", "shape": "C1-C2-C3-C4 -115°; C5-C6-C7-C8 11°", "relative_energy_ev": 0.003}

CN[C@@H](O)S(=O)(=O)[C@@H]1CO[C@H]2CN(C(C)=O)CS[C@H]21

{"conformer": "1", "shape": "C1-N2-C3-O4 74°; N2-C3-O4-H25 54°; N2-C3-S5-O6 -78°; C3-S5-C8-C9 -72°; C12-N13-C14-C15 -17°", "relative_energy_ev": 0.000}
{"conformer": "2", "shape": "C1-N2-C3-O4 161°; N2-C3-O4-H25 -24°; N2-C3-S5-O6 -40°; C3-S5-C8-C9 -56°; C12-N13-C14-C15 -177°", "relative_energy_ev": 0.106}
{"conformer": "3", "shape": "C1-N2-C3-O4 164°; N2-C3-O4-H25 180°; N2-C3-S5-O6 60°; C3-S5-C8-C9 58°; C12-N13-C14-C15 -10°; hydrogen bond N2-H···O10 2.01 Å", "relative_energy_ev": 0.122}
{"conformer": "4", "shape": "C1-N2-C3-O4 159°; N2-C3-O4-H25 -24°; N2-C3-S5-O6 -42°; C3-S5-C8-C9 80°; C12-N13-C14-C15 -177°", "relative_energy_ev": 0.166}

CN[C@@H](O)S(=O)(=O)[C@H]1CO[C@@H]2CN(C(C)=O)CS[C@H]21

{"conformer": "1", "shape": "C1-N2-C3-O4 67°; N2-C3-O4-H25 -148°; N2-C3-S5-O6 -41°; C3-S5-C8-C9 179°; C12-N13-C14-C15 -15°", "relative_energy_ev": 0.000}
{"conformer": "2", "shape": "C1-N2-C3-O4 81°; N2-C3-O4-H25 147°; N2-C3-S5-O6 -140°; C3-S5-C8-C9 172°; C12-N13-C14-C15 170°; hydrogen bond O4-H···O6 2.09 Å", "relative_energy_ev": 0.055}
{"conformer": "3", "shape": "C1-N2-C3-O4 -41°; N2-C3-O4-H25 174°; N2-C3-S5-O6 -177°; C3-S5-C8-C9 -71°; C12-N13-C14-C15 -16°", "relative_energy_ev": 0.068}
{"conformer": "4", "shape": "C1-N2-C3-O4 164°; N2-C3-O4-H25 -32°; N2-C3-S5-O6 -37°; C3-S5-C8-C9 176°; C12-N13-C14-C15 -171°", "relative_energy_ev": 0.089}
{"conformer": "5", "shape": "C1-N2-C3-O4 67°; N2-C3-O4-H25 57°; N2-C3-S5-O6 65°; C3-S5-C8-C9 167°; C12-N13-C14-C15 -172°", "relative_energy_ev": 0.170}

NCCCCCS

{"conformer": "1", "shape": "H8-N1-C2-C3 -179°; N1-C2-C3-C4 178°; C2-C3-C4-C5 179°; C3-C4-C5-C6 176°; C4-C5-C6-S7 67°", "relative_energy_ev": 0.000}
{"conformer": "2", "shape": "H8-N1-C2-C3 -59°; N1-C2-C3-C4 -180°; C2-C3-C4-C5 179°; C3-C4-C5-C6 -177°; C4-C5-C6-S7 -67°", "relative_energy_ev": 0.000}
{"conformer": "3", "shape": "H8-N1-C2-C3 172°; N1-C2-C3-C4 64°; C2-C3-C4-C5 176°; C3-C4-C5-C6 -180°; C4-C5-C6-S7 -179°", "relative_energy_ev": 0.001}
{"conformer": "4", "shape": "H8-N1-C2-C3 67°; N1-C2-C3-C4 62°; C2-C3-C4-C5 179°; C3-C4-C5-C6 -179°; C4-C5-C6-S7 -69°", "relative_energy_ev": 0.001}
{"conformer": "5", "shape": "H8-N1-C2-C3 -179°; N1-C2-C3-C4 178°; C2-C3-C4-C5 -180°; C3-C4-C5-C6 180°; C4-C5-C6-S7 65°", "relative_energy_ev": 0.003}